Bond lengths and angles of NN[C@H]1C[C@H]2[C@H](Cl)CC[C@@H]2S1 (calculated, gas phase, atoms numbered as in the SMILES, hydrogens last)

bond: length (Å)
N1-N2: 1.419
N2-C3: 1.439
C3-C4: 1.537
C4-C5: 1.508
C5-C6: 1.513
C6-Cl7: 1.786
C6-C8: 1.548
C8-C9: 1.558
C9-C10: 1.522
C10-S11: 1.804
S11-C3: 1.888
C10-C5: 1.519

angle: value (degrees)
N1-N2-C3: 116.3
N2-C3-C4: 112.8
N2-C3-S11: 114.7
C4-C3-S11: 106.4
C3-C4-C5: 106.0
C4-C5-C6: 124.2
C4-C5-C10: 106.3
C6-C5-C10: 100.5
C5-C6-Cl7: 113.3
C5-C6-C8: 103.3
Cl7-C6-C8: 112.8
C6-C8-C9: 106.0
C8-C9-C10: 102.4
C9-C10-S11: 122.6